## Reaction thermochemistry, computed (isolated molecules, 298.15 K, ±3 kJ/mol)

{"reaction": "N#CC(CCl)CC=O + methanol (CO) → COC(O)CC(C#N)CCl", "heat_of_reaction_kj_per_mol": -50.7, "gibbs_energy_of_reaction_kj_per_mol": 1.5, "log10_k": -0.3}
{"reaction": "N#CC(CCl)CC=O + methane (C) → hydrogen cyanide (C#N) + CC(CCl)CC=O", "heat_of_reaction_kj_per_mol": 25.0, "gibbs_energy_of_reaction_kj_per_mol": 23.9, "log10_k": -4.2}
{"reaction": "N#CCCC(F)CC=O + methane (C) → propanal (CCC=O) + N#CCCCF", "heat_of_reaction_kj_per_mol": 22.3, "gibbs_energy_of_reaction_kj_per_mol": 10.5, "log10_k": -1.8}
{"reaction": "N#CCCC(F)CC=O + hydrogen peroxide (OO) → N#CCCC(F)CC(=O)O + water (O)", "heat_of_reaction_kj_per_mol": -371.6, "gibbs_energy_of_reaction_kj_per_mol": -368.3, "log10_k": 64.5}
{"reaction": "N#CCCCCC=O + hydroxylamine (NO) → N#CCCCCC=NO + water (O)", "heat_of_reaction_kj_per_mol": -52.9, "gibbs_energy_of_reaction_kj_per_mol": -45.0, "log10_k": 7.9}
{"reaction": "N#CCCCCC=O + methylamine (CN) → CN=CCCCCC#N + water (O)", "heat_of_reaction_kj_per_mol": -18.9, "gibbs_energy_of_reaction_kj_per_mol": -12.0, "log10_k": 2.1}